Calculated isomers (isolated molecules, 298.15 K)

**C11H22BO2P (±0.011 eV)**

isomer: relative enthalpy (eV)
C[C@H]1CC[C@H]2C[C@@]2(B(O)O)[C@@H](P(C)C)C1: 0.000
C[C@H]1CC[C@@H]2C[C@]2(B(O)O)[C@H](P(C)C)C1: 0.063
C[C@H]1CC[C@H]2C[C@]2(B(O)O)[C@@H](P(C)C)C1: 0.269
C[C@H]1CC[C@H]2C[C@]2(B(O)O)[C@H](P(C)C)C1: 0.468

**C11H11ClO2 (±0.01 eV)**

O=C(O)[C@H]1CC[C@@H]1c1ccc(Cl)cc1: 0.000
O=C(O)[C@H]1CC[C@H]1c1ccc(Cl)cc1: 0.030

**C10H13BO2 (±0.01 eV)**

OB(O)/C=C\CCc1ccccc1: 0.000
OB(O)/C=C/CCc1ccccc1: 0.011

**C7H8BN5O4S (±0.03 eV)**

O=C(O)CN(c1cnn(B(O)O)c1)c1ncsn1: 0.000
OB(O)COc1ncc(COc2csnn2)nn1: 3.599

**C7H13NOSi (±0.009 eV)**

O=C(CC1CCC1)/N=C\[SiH3]: 0.000
O=C(CC1CCC1)/N=C/[SiH3]: 0.030

**C6H10BrNO2 (±0.02 eV)**

COC(=O)[C@H]1CCN(Br)C1: 0.000
O=[N+]([O-])[C@@H]1CC[C@@H](Br)CC1: 1.244
O=[N+]([O-])[C@H](Br)CC1CCC1: 2.609

**C4H4BrNOS (±0.016 eV)**

OCc1nc(Br)cs1: 0.000
CSc1nc(Br)co1: 0.328
CSc1coc(Br)n1: 0.485

**C15H25N5O2S2 (±0.015 eV)**

CC(C)[C@H]1CCS[C@H]2NCCC[C@@]21NC(=O)Nc1cc(NO)ns1: 0.000
CC(C)[C@H]1CCS[C@H]2NCCC[C@]21NC(=O)Nc1cc(NO)ns1: 0.080
CC(C)[C@H]1CCS[C@@H]2NCCC[C@@]21NC(=O)Nc1cc(NO)ns1: 0.123
CC(C)[C@H]1CCS[C@@H]2NCCC[C@]21NC(=O)Nc1cc(NO)ns1: 0.137